Bond strengths of C[Si](C)(C)OB(O)C(O)C(c1cc(OC(F)(F)F)nnn1)C(F)F, computed (gas phase, 298.15 K, ±3 kJ/mol):

bond	radicals formed	bond dissociation enthalpy (kJ/mol)
C-C	C[Si](C)(C)OB(O)[CH]O + FC(F)[CH]c1cc(OC(F)(F)F)nnn1	295
C-C	C[Si](C)(C)OB(O)C(O)[CH]c1cc(OC(F)(F)F)nnn1 + F[CH]F	350
C-O	C[Si](C)(C)OB(O)C(O)C(c1cc([O])nnn1)C(F)F + F[C](F)F	354
C-H	C[Si](C)(C)OB(O)[C](O)C(c1cc(OC(F)(F)F)nnn1)C(F)F + [H]	356
C-H	C[Si](C)(C)OB(O)C(O)[C](c1cc(OC(F)(F)F)nnn1)C(F)F + [H]	369
C-O	C[Si](C)(C)OB(O)[CH]C(c1cc(OC(F)(F)F)nnn1)C(F)F + [OH]	375
C-Si	[CH3] + C[Si](C)OB(O)C(O)C(c1cc(OC(F)(F)F)nnn1)C(F)F	400
C-B	C[Si](C)(C)O[B]O + O[CH]C(c1cc(OC(F)(F)F)nnn1)C(F)F	412
C-H	[CH2][Si](C)(C)OB(O)C(O)C(c1cc(OC(F)(F)F)nnn1)C(F)F + [H]	424
C-H	C[Si](C)(C)OB(O)C(O)C([C](F)F)c1cc(OC(F)(F)F)nnn1 + [H]	432
O-H	C[Si](C)(C)OB(O)C([O])C(c1cc(OC(F)(F)F)nnn1)C(F)F + [H]	433
C-C	C[Si](C)(C)OB(O)C(O)[CH]C(F)F + FC(F)(F)Oc1c[c]nnn1	439
C-O	C[Si](C)(C)OB(O)C(O)C(c1c[c]nnn1)C(F)F + [O]C(F)(F)F	453
O-H	C[Si](C)(C)OB([O])C(O)C(c1cc(OC(F)(F)F)nnn1)C(F)F + [H]	479
C-H	C[Si](C)(C)OB(O)C(O)C(c1[c]c(OC(F)(F)F)nnn1)C(F)F + [H]	480
C-F	C[Si](C)(C)OB(O)C(O)C([CH]F)c1cc(OC(F)(F)F)nnn1 + [F]	507
C-F	C[Si](C)(C)OB(O)C(O)C(c1cc(O[C](F)F)nnn1)C(F)F + [F]	528
O-Si	C[Si](C)C + [O]B(O)C(O)C(c1cc(OC(F)(F)F)nnn1)C(F)F	562
B-O	C[Si](C)(C)O[B]C(O)C(c1cc(OC(F)(F)F)nnn1)C(F)F + [OH]	627
B-O	C[Si](C)(C)[O] + O[B]C(O)C(c1cc(OC(F)(F)F)nnn1)C(F)F	648